Bond lengths and angles (computed, gas phase, atoms numbered as in the SMILES, hydrogens last):

S[C@@H]1CC[C@H](c2ccncc2)C1:

bond	length (Å)
S1-C2	1.823
C2-C3	1.529
C3-C4	1.523
C4-C5	1.539
C5-C6	1.502
C6:C7	1.390
C7:C8	1.391
C8:N9	1.333
N9:C10	1.338
C10:C11	1.387
C5-C12	1.554
C12-C2	1.542
C11:C6	1.395

angle	value (degrees)
S1-C2-C3	112.4
S1-C2-C12	107.4
C3-C2-C12	104.3
C2-C3-C4	103.5
C3-C4-C5	103.4
C4-C5-C6	113.4
C4-C5-C12	104.8
C6-C5-C12	114.4
C5-C6-C7	121.6
C5-C6-C11	121.5
C7-C6-C11	116.9
C6-C7-C8	119.5
C7-C8-N9	123.8
C8-N9-C10	116.4

NC(=O)CSSCCl:

bond	length (Å)
N1-C2	1.352
C2=O3	1.215
C2-C4	1.523
C4-S5	1.810
S5-S6	2.030
S6-C7	1.800
C7-Cl8	1.778

angle	value (degrees)
N1-C2-O3	123.5
N1-C2-C4	116.9
O3-C2-C4	119.6
C2-C4-S5	117.6
C4-S5-S6	103.6
S5-S6-C7	104.4
S6-C7-Cl8	114.4